# Geometry of CC(C)(C)[C@@H](O)C(=O)OCC=O, C8H14O4 (calculated, gas phase, Å, at the energy minimum)

Rotational constants (GHz): 1.513, 0.679, 0.590

26
C8H14O4
H 0.2394 -0.4040 -2.7709
C -0.8247 -1.5249 -0.5025
C 1.1223 -0.3271 0.5852
H -1.0089 2.4347 2.5312
H -2.9680 3.1277 1.1314
H -0.1440 0.8828 -1.6294
O -0.8084 0.5492 1.6827
H 2.4508 1.0369 0.3393
H -1.5604 -0.7386 -0.3493
O 0.6860 2.0135 0.8687
C 0.5547 0.0737 -1.8429
H 1.1842 -2.5788 -2.0040
H -1.1187 -2.0969 -1.3827
C 0.5770 -0.9589 -0.7196
O -2.2626 1.8352 -0.2432
C 1.5242 -2.1008 -1.0849
H 2.5377 -1.7359 -1.2336
H 1.5430 -2.8564 -0.2974
H -2.3377 1.2827 2.7732
C 0.3244 0.8760 1.0404
H 1.5461 0.4969 -2.0030
H -0.8494 -2.1972 0.3570
C -2.3374 2.2572 0.8801
O 2.4647 0.0788 0.4451
C -1.6084 1.6570 2.0562
H 1.0742 -1.0827 1.3729